# Electron affinities of radicals, computed (gas phase, 298.15 K, ±0.02 eV)

{"radical": "C[N]c1cncnc1", "anion": "C[N-]c1cncnc1", "electron_affinity_ev": 2.095}